A distorted molecule, calculated forces (kJ/mol/Å, ±0.9) and positions (Å). Atoms in the order of the SMILES, hydrogens last

**COC(=O)/C=N/C(=O)CC(C)(C)C**

Energy above the relaxed shape: 33.6 kJ/mol

28
forces, positions
C -80.1 95.8 72.7 -1.864 0.631 4.575
O 232.0 -393.8 -82.6 -1.206 0.403 3.378
C -85.7 175.9 -1.2 -0.574 -0.912 3.423
O -19.0 89.6 -55.8 -0.622 -1.676 4.355
C -13.0 22.2 4.7 0.172 -1.261 2.173
N -0.9 1.8 2.2 0.214 -0.481 1.175
C 2.5 -0.5 -4.5 0.987 -0.902 0.060
O -2.0 0.2 2.0 2.173 -1.111 0.160
C 0.9 -1.3 1.7 0.213 -0.960 -1.228
C -0.2 1.7 -0.6 0.419 0.280 -2.126
C -1.7 1.3 -1.8 1.857 0.333 -2.636
C 2.5 2.9 -1.6 -0.534 0.142 -3.312
C 0.0 0.0 0.9 0.093 1.559 -1.358
H -31.5 14.0 54.5 -2.273 1.616 4.390
H -4.0 -5.2 -0.1 -2.657 -0.089 4.758
H 4.8 -0.6 3.5 -1.189 0.645 5.426
H -2.1 0.4 2.9 0.669 -2.230 2.206
H -1.6 0.0 -0.3 -0.849 -1.060 -0.999
H -0.4 0.2 0.6 0.546 -1.848 -1.769
H 0.0 -1.3 1.1 1.988 1.206 -3.278
H 0.5 -0.1 0.3 2.094 -0.557 -3.220
H 0.9 0.4 0.8 2.570 0.397 -1.817
H -0.2 -0.8 -0.5 -0.340 -0.779 -3.863
H -0.5 -1.9 2.0 -0.406 0.980 -3.999
H -1.1 -0.1 -0.1 -1.572 0.131 -2.979
H -0.6 0.8 -1.4 0.775 1.708 -0.521
H 0.9 -0.2 -0.2 -0.922 1.532 -0.959
H -0.2 -1.4 0.9 0.179 2.421 -2.021